Calculated conformers of CC(C)(C)c1cccc(/C=C/CS)c1 (gas phase, atoms numbered as in the SMILES, hydrogens last, machine-learned potential, ±0.4 kJ/mol)

conformer,shape,ΔE (kJ/mol)
1,C1-C2-C5-C6 -178°; C8-C9-C10-C11 -165°; C10-C11-C12-S13 118°; C11-C12-S13-H31 -57°,0.00
2,C1-C2-C5-C6 120°; C8-C9-C10-C11 -11°; C10-C11-C12-S13 -117°; C11-C12-S13-H31 57°,0.08
3,C1-C2-C5-C6 0°; C8-C9-C10-C11 -172°; C10-C11-C12-S13 117°; C11-C12-S13-H31 -57°,0.33
4,C1-C2-C5-C6 179°; C8-C9-C10-C11 5°; C10-C11-C12-S13 -117°; C11-C12-S13-H31 55°,0.45
5,C1-C2-C5-C6 -179°; C8-C9-C10-C11 -165°; C10-C11-C12-S13 115°; C11-C12-S13-H31 67°,4.87